Conformers, calculated (gas phase, atoms numbered as in the SMILES, hydrogens last, machine-learned potential, ±0.4 kJ/mol)

C[C@@]1(NO)CS[C@@H]2[C@@H](C1)NN[C@H]2C(F)F

conformer: shape | relative energy (kJ/mol)
- 1: C1-C2-N3-O4 68°; C2-N3-O4-H20 -124°; N11-C12-C13-F14 -179°; C1 on C2 axial; N3 on C2 equatorial; C12 on C7 equatorial; N10 on C8 equatorial | 0.00
- 2: C1-C2-N3-O4 -171°; C2-N3-O4-H20 -127°; N11-C12-C13-F14 -179°; C1 on C2 axial; N3 on C2 equatorial; C12 on C7 equatorial; N10 on C8 equatorial | 0.28
- 3: C1-C2-N3-O4 -55°; C2-N3-O4-H20 -125°; N11-C12-C13-F14 -67°; C1 on C2 axial; N3 on C2 equatorial; C12 on C7 equatorial; N10 on C8 equatorial | 3.32
- 4: C1-C2-N3-O4 172°; C2-N3-O4-H20 123°; N11-C12-C13-F14 54°; C1 on C2 axial; N3 on C2 equatorial; C12 on C7 equatorial; N10 on C8 equatorial | 11.37

C[C@@]1(NO)CS[C@@H]2[C@H](C1)NN[C@@H]2C(F)F

- 1: C1-C2-N3-O4 69°; C2-N3-O4-H20 -124°; N11-C12-C13-F14 64°; C1 on C2 axial; N3 on C2 equatorial; C12 on C7 equatorial; N10 on C8 axial | 0.00
- 2: C1-C2-N3-O4 65°; C2-N3-O4-H20 -122°; N11-C12-C13-F14 178° | 13.97
- 3: C1-C2-N3-O4 -168°; C2-N3-O4-H20 -132°; N11-C12-C13-F14 178° | 15.55
- 4: C1-C2-N3-O4 -48°; C2-N3-O4-H20 -125°; N11-C12-C13-F14 178° | 16.88
- 5: C1-C2-N3-O4 75°; C2-N3-O4-H20 -124°; N11-C12-C13-F14 178° | 19.54

C[C@@]1(NO)CS[C@@H]2[C@H](C1)NN[C@H]2C(F)F

- 1: C1-C2-N3-O4 57°; C2-N3-O4-H20 127°; N11-C12-C13-F14 61° | 0.00
- 2: C1-C2-N3-O4 -76°; C2-N3-O4-H20 123°; N11-C12-C13-F14 -60°; C1 on C2 equatorial; N3 on C2 axial; C12 on C7 axial; N10 on C8 equatorial | 0.19
- 3: C1-C2-N3-O4 -66°; C2-N3-O4-H20 122°; N11-C12-C13-F14 61° | 1.79
- 4: C1-C2-N3-O4 -76°; C2-N3-O4-H20 124°; N11-C12-C13-F14 178° | 4.16
- 5: C1-C2-N3-O4 65°; C2-N3-O4-H20 -123°; N11-C12-C13-F14 68° | 7.97

C[C@@]1(NO)CS[C@H]2[C@@H](C1)NN[C@H]2C(F)F

- 1: C1-C2-N3-O4 -55°; C2-N3-O4-H20 -118°; N11-C12-C13-F14 178°; C1 on C2 equatorial; N3 on C2 axial; C12 on C7 equatorial; N10 on C8 axial | 0.00
- 2: C1-C2-N3-O4 63°; C2-N3-O4-H20 -126°; N11-C12-C13-F14 180° | 5.31
- 3: C1-C2-N3-O4 -65°; C2-N3-O4-H20 122°; N11-C12-C13-F14 177° | 10.43
- 4: C1-C2-N3-O4 -50°; C2-N3-O4-H20 -127°; N11-C12-C13-F14 -180° | 12.07
- 5: C1-C2-N3-O4 174°; C2-N3-O4-H20 126°; N11-C12-C13-F14 -63°; hydrogen bond N10-H···O4 2.02 Å | 15.39